Distorted molecules: calculated positions (Å), relaxed positions (Å), forces (kJ/mol/Å, ±0.9) and work on the way back, half of force times distance (kJ/mol); atoms in the order of the SMILES, hydrogens last

**N#CCC(=S)OCC(N)=O**

16
positions, relaxed positions, forces, work
N -0.105 -2.681 -1.355 -0.105 -2.681 -1.355 1.2 -7.0 2.8 0.0
C -0.322 -1.640 -1.805 -0.322 -1.640 -1.805 -1.2 8.2 -3.5 0.0
C -0.581 -0.295 -2.321 -0.581 -0.295 -2.321 0.1 0.3 1.2 0.0
C -0.169 0.786 -1.338 -0.169 0.786 -1.338 0.2 -2.5 0.3 0.0
S 0.179 2.306 -1.777 0.179 2.306 -1.777 0.1 1.6 0.5 0.0
O -0.180 0.294 -0.106 -0.180 0.294 -0.106 -1.0 -1.5 -3.2 0.0
C 0.202 1.130 0.991 0.202 1.130 0.991 -0.7 -0.1 -8.5 0.0
C 0.403 0.274 2.225 0.403 0.274 2.225 7.3 -32.3 40.8 0.0
N 0.385 -1.062 2.043 0.385 -1.062 2.043 77.6 -288.4 410.9 0.0
O 0.591 0.823 3.292 0.591 0.823 3.292 0.5 13.4 1.2 0.0
H -1.650 -0.190 -2.515 -1.650 -0.190 -2.515 0.0 -0.2 -0.2 0.0
H -0.060 -0.142 -3.262 -0.060 -0.142 -3.262 -0.2 -0.2 0.6 0.0
H -0.572 1.871 1.182 -0.572 1.871 1.182 0.3 -1.9 1.7 0.0
H 1.129 1.649 0.754 1.129 1.649 0.754 0.3 -0.7 1.4 0.0
H 0.214 -1.477 1.146 0.214 -1.477 1.146 -0.1 -23.4 1.1 0.0
H 0.581 -1.820 3.085 0.535 -1.646 2.845 -84.4 334.7 -446.9 84.7

Sum of the work: 84.7 kJ/mol. Energy above the relaxed shape: 114.5 kJ/mol

**COCC[C@@](O)(OC)C1CCC1**

30
positions, relaxed positions, forces, work
C 0.354 -0.009 -4.128 0.350 -0.010 -4.113 -8.0 34.3 11.8 0.1
O 0.466 -0.452 -2.809 0.449 -0.467 -2.782 -34.1 -29.7 79.7 1.6
C -0.815 -0.435 -2.120 -0.805 -0.410 -2.115 129.2 140.2 -62.7 2.2
C -0.572 -0.817 -0.702 -0.609 -0.797 -0.665 -175.4 68.9 145.9 6.6
C 0.305 0.172 0.072 0.307 0.157 0.100 17.3 -94.0 129.4 2.5
O 1.635 0.069 -0.356 1.632 0.057 -0.357 4.0 10.2 -36.0 0.0
O -0.239 1.439 -0.144 -0.228 1.449 -0.155 -19.7 17.7 -43.8 0.2
C 0.465 2.493 0.460 0.477 2.518 0.447 -19.7 51.4 -11.5 0.6
C 0.340 -0.112 1.620 0.362 -0.114 1.594 59.4 5.8 -230.9 3.6
C -0.921 0.082 2.426 -0.896 0.075 2.463 120.2 55.2 203.8 5.1
C -0.403 -1.077 3.343 -0.397 -1.098 3.337 -51.7 -101.4 -69.9 1.1
C 0.470 -1.565 2.110 0.479 -1.551 2.148 163.3 133.7 215.3 5.8
H 0.058 1.041 -4.162 0.027 1.034 -4.144 -19.4 1.6 -5.9 0.2
H 1.324 -0.089 -4.582 1.335 -0.099 -4.563 36.3 -14.8 -21.9 0.1
H -0.360 -0.625 -4.659 -0.360 -0.618 -4.679 -22.1 -6.2 -34.1 0.3
H -1.187 0.614 -2.183 -1.213 0.601 -2.187 -4.6 -73.9 7.6 0.5
H -1.469 -1.110 -2.631 -1.502 -1.104 -2.599 -57.2 -43.1 -25.3 0.4
H -1.581 -0.824 -0.183 -1.588 -0.819 -0.187 89.9 2.2 -56.7 -0.2
H -0.195 -1.810 -0.589 -0.183 -1.798 -0.614 45.3 -52.2 -15.4 0.2
H 1.586 -0.051 -1.320 1.585 -0.027 -1.320 14.8 6.8 17.6 0.1
H 0.258 2.584 1.516 0.285 2.572 1.521 -1.7 -19.7 45.7 0.2
H 1.528 2.436 0.292 1.549 2.427 0.275 36.9 -20.2 -4.0 0.5
H 0.103 3.401 0.006 0.111 3.429 -0.020 -11.9 26.2 -24.7 0.6
H 1.185 0.489 1.998 1.183 0.481 1.999 -39.4 -26.4 5.5 0.1
H -1.819 -0.165 1.936 -1.799 -0.196 1.918 -96.3 -39.8 -73.1 0.3
H -1.040 1.052 2.924 -1.048 1.044 2.934 -7.2 -16.7 -20.5 0.0
H -1.149 -1.804 3.712 -1.136 -1.798 3.719 30.9 39.2 -8.6 0.3
H 0.220 -0.754 4.168 0.214 -0.740 4.165 2.2 22.0 1.2 0.1
H 1.520 -1.905 2.335 1.477 -1.931 2.352 -113.3 16.1 -29.3 2.0
H -0.053 -2.270 1.542 -0.057 -2.267 1.527 -67.9 -93.5 -89.2 0.7

Sum of the work: 35.9 kJ/mol. Energy above the relaxed shape: 36.2 kJ/mol